## Bond dissociation enthalpy by substituent, calculated (gas phase, 298.15 K, ±0.02 eV)

substituent	molecule	product	bond dissociation enthalpy (eV)
tert-butyl	CC(C)(C)CC(O)C#N	CC(C)(C)C[CH]C#N + [OH]	3.577
H	CC(O)C#N	C[CH]C#N + [OH]	3.662
bromo	N#CC(O)CBr	N#C[CH]CBr + [OH]	3.669
difluoromethyl	N#CC(O)CC(F)F	N#C[CH]CC(F)F + [OH]	3.698
methylsulfonyl	CS(=O)(=O)CC(O)C#N	CS(=O)(=O)C[CH]C#N + [OH]	3.717
vinyl	C=CCC(O)C#N	C=CC[CH]C#N + [OH]	3.744
2-furyl	N#CC(O)Cc1ccco1	N#C[CH]Cc1ccco1 + [OH]	3.747
2-hydroxyethyl	N#CC(O)CCCO	N#C[CH]CCCO + [OH]	3.758

substituent	molecule	product	bond dissociation enthalpy (eV)
dimethylamino	CC(N=[N+]=[N-])N(C)C	[CH2]C(N=[N+]=[N-])N(C)C + [H]	4.432
hydroxymethyl	CC(CO)N=[N+]=[N-]	[CH2]C(CO)N=[N+]=[N-] + [H]	4.446
mercapto	CC(S)N=[N+]=[N-]	[CH2]C(S)N=[N+]=[N-] + [H]	4.448
acetyl	CC(=O)C(C)N=[N+]=[N-]	[CH2]C(N=[N+]=[N-])C(C)=O + [H]	4.449
methoxymethyl	COCC(C)N=[N+]=[N-]	[CH2]C(COC)N=[N+]=[N-] + [H]	4.459
chloromethyl	CC(CCl)N=[N+]=[N-]	[CH2]C(CCl)N=[N+]=[N-] + [H]	4.463
methoxycarbonyl	COC(=O)C(C)N=[N+]=[N-]	[CH2]C(N=[N+]=[N-])C(=O)OC + [H]	4.473
propynyl	CC#CC(C)N=[N+]=[N-]	[CH2]C(C#CC)N=[N+]=[N-] + [H]	4.478

substituent	molecule	product	bond dissociation enthalpy (eV)
fluoro	CS(=O)(=O)COC(=S)CF	CS(=O)(=O)C[O] + FC[C]=S	3.945
H	CC(=S)OCS(C)(=O)=O	C[C]=S + CS(=O)(=O)C[O]	4.075
formyl	CS(=O)(=O)COC(=S)CC=O	CS(=O)(=O)C[O] + O=CC[C]=S	4.088
ethyl	CCCC(=S)OCS(C)(=O)=O	CCC[C]=S + CS(=O)(=O)C[O]	4.094
fluoromethyl	CS(=O)(=O)COC(=S)CCF	CS(=O)(=O)C[O] + FCC[C]=S	4.102
2-thienyl	CS(=O)(=O)COC(=S)Cc1cccs1	CS(=O)(=O)C[O] + S=[C]Cc1cccs1	4.219